Isomers (computed, gas phase, 298.15 K):

**C19H34N4 (±0.014 eV)**

isomer,ΔH relative to the lowest isomer listed (eV)
C(=C/N1CCCC1)/[C@H]1C[C@H]2CNCN[C@H]2CC[C@@H]2CNCC[C@@H]21,0.079
C(=C/N1CCCC1)/[C@H]1C[C@H]2CNCN[C@@H]2CC[C@@H]2CNCC[C@@H]21,0.065
C(=C/N1CCCC1)/[C@H]1C[C@H]2CNCN[C@@H]2CC[C@@H]2CNCC[C@H]21,0.032
C(=C/N1CCCC1)/[C@H]1C[C@H]2CNCN[C@@H]2CC[C@H]2CNCC[C@H]21,0.000

**C12H12N2O (±0.011 eV)**

isomer,ΔH relative to the lowest isomer listed (eV)
Cc1ccc(/C=N\C(=O)CCC#N)cc1,0.072
Cc1ccc(/C=N/C(=O)CCC#N)cc1,0.000

**C14H29N3 (±0.03 eV)**

isomer,ΔH relative to the lowest isomer listed (eV)
C1CC[C@H](NC[C@@H]2CCCCNC2)CCNC1,0.106
CN[C@]1(C(C)(C)C)CNC[C@H]2CCCNC[C@@H]21,0.000

**C7H8F3N3O2 (±0.011 eV)**

isomer,ΔH relative to the lowest isomer listed (eV)
CO/C=C\c1c(OCF)nnn1C(F)F,0.146
CO/C=C/c1c(OCF)nnn1C(F)F,0.000

**C3H5N3S (±0.014 eV)**

isomer,ΔH relative to the lowest isomer listed (eV)
CCc1nnns1,1.455
CSc1cnn[nH]1,1.431
CSc1c[nH]nn1,1.397
CNc1csnn1,1.326
NCc1csnn1,1.236
CSc1cn[nH]n1,1.232
CCc1nnsn1,0.900
CSc1nnc[nH]1,0.833
NCc1ncns1,0.379
CNc1ncsn1,0.233
Nc1nc(S)c[nH]1,0.139
Nc1csc(N)n1,0.000

**C7H9BrO2 (±0.009 eV)**

isomer,ΔH relative to the lowest isomer listed (eV)
C=C(C)C(=O)/C=C/[C@H](O)Br,0.035
C=C(C)C(=O)/C=C\[C@H](O)Br,0.000

**C8H12F3NOS2 (±0.03 eV)**

isomer,ΔH relative to the lowest isomer listed (eV)
FC(F)(F)O[C@H]1SC[C@H]2CNCC[C@@H]2S1,1.109
CS[C@H]1C[C@H](C(N)=O)[C@@H](C(F)(F)F)CS1,0.000

**C17H18N2O5 (±0.015 eV)**

isomer,ΔH relative to the lowest isomer listed (eV)
C#CCOC(=O)[C@]1(OC)N[C@H](C(=O)NC(C)=O)Cc2ccccc21,0.016
C#CCOC(=O)[C@]1(OC)N[C@@H](C(=O)NC(C)=O)Cc2ccccc21,0.000